Calculated isomers (isolated molecules, 298.15 K)

C7H13NO2 (±0.2 kcal/mol):

isomer	relative enthalpy (kcal/mol)
CCC/C(CC(=O)O)=N/C	3.2
CCC/C(CC(=O)O)=N\C	0.0

C3H3BClN3O4 (±0.5 kcal/mol):

isomer	relative enthalpy (kcal/mol)
O=C(O)OB(O)c1[nH]nnc1Cl	20.7
O=C(O)OB(O)n1cnnc1Cl	0.0

C7H11N3 (±0.2 kcal/mol):

isomer	relative enthalpy (kcal/mol)
C=C[C@H](N)N/C=C\CC#N	0.8
C=C[C@H](N)N/C=C/CC#N	0.0

C4H5BrN2O5 (±0.2 kcal/mol):

isomer	relative enthalpy (kcal/mol)
O=C(O)[C@]1(Br)C[C@@H]([N+](=O)[O-])NO1	0.2
O=C(O)[C@]1(Br)C[C@H]([N+](=O)[O-])NO1	0.0

C8H12S (±0.19 kcal/mol):

isomer	relative enthalpy (kcal/mol)
C#C[C@H]1CCCC[C@H]1S	0.0
C#C[C@H]1CCCC[C@@H]1S	0.0

C17H20N4OS (±0.3 kcal/mol):

isomer	relative enthalpy (kcal/mol)
CN(C)c1cc(C=O)cc(/N=C\[C@H]2CCc3nc[nH]c3SC2)c1	2.8
CN(C)c1cc(C=O)cc(/N=C/[C@H]2CCc3nc[nH]c3SC2)c1	0.0